# Geometry (computed, isolated molecules, Å, at the energy minimum)

24
C6H15N3
C 1.212 -1.748 0.875
H -2.265 1.034 -1.063
H -1.870 -2.921 1.355
H -0.448 -0.458 -0.995
C 0.611 2.644 -1.587
C 0.257 0.372 -0.905
H 0.215 -2.529 2.614
H 0.182 3.445 -2.188
C 0.150 -2.632 1.523
N -1.166 -2.297 0.984
H 1.183 0.098 -1.416
C 0.976 -0.308 1.242
H 1.166 -0.061 2.288
N -0.303 1.515 -1.579
H 0.817 3.030 -0.581
H 0.359 -3.673 1.283
H 1.554 2.342 -2.042
C -1.591 1.890 -1.023
H 1.193 -1.895 -0.203
H -1.431 -1.361 1.266
H 2.195 -2.045 1.247
H -1.519 2.231 0.018
N 0.542 0.636 0.511
H -2.019 2.692 -1.623

Structure: CN(C)C/N=C\CCN

40
C14H25N
H 0.457 -1.172 1.986
H -0.089 1.202 2.203
H -1.209 -3.323 -2.130
H -2.019 1.006 -0.137
H 2.661 3.162 -1.464
C -1.709 -1.880 -0.597
C 0.216 -1.184 0.915
C 0.599 -2.738 -1.107
H -1.958 -0.439 2.548
H 1.042 -3.154 0.946
H 0.940 3.162 -1.795
C 1.786 1.215 -1.464
H -2.773 -2.128 -0.596
C -2.127 -0.433 1.467
H 2.689 0.799 -1.010
N 0.674 0.387 -1.014
H 1.894 1.079 -2.542
C -1.780 0.947 0.931
H -3.187 -0.649 1.311
C -1.278 -1.529 0.827
C -0.892 -3.056 -1.121
H 0.801 -1.947 -1.827
H -1.583 -1.025 -1.265
C 1.712 2.710 -1.163
C -0.303 1.280 1.130
C 0.590 0.237 0.441
H -2.392 1.711 1.417
H -1.419 -2.444 1.416
H 1.540 4.148 0.405
H -1.087 -3.926 -0.486
C 1.401 3.072 0.289
C 1.068 -2.288 0.277
H 2.111 -1.962 0.228
H -0.198 0.728 -1.398
H -0.683 2.960 -0.161
C -0.034 2.725 0.689
H 1.170 -3.619 -1.410
H 1.613 0.387 0.799
H 2.117 2.598 0.966
H -0.361 3.382 1.498

Structure: C1CC[C@H]2CC[C@H]3CCCC[C@H]3[C@H]2NC1

40
C14H25N
H 0.358 -1.039 2.239
H -0.961 3.001 1.136
H -2.343 1.210 -0.910
H 0.643 -2.454 -1.317
H -2.886 2.501 2.605
H -0.303 0.568 -2.696
C 2.881 0.193 -2.014
C -0.244 -0.558 -1.011
C -0.628 0.423 0.114
H -1.088 -1.981 2.557
H 2.642 -1.944 -2.095
H -2.459 3.368 0.298
C -1.860 2.551 0.703
H -2.295 -0.739 0.782
C -0.154 -2.423 0.661
C -1.384 -0.312 1.226
H 0.462 -3.235 1.055
C 0.583 -1.739 -0.492
C -1.446 1.599 -0.413
H 1.461 1.399 -0.941
H -1.186 -0.978 -1.382
H 3.633 0.842 -1.558
C -0.540 -1.456 1.771
H 2.079 -0.507 0.521
N 0.394 0.047 -2.186
C -1.807 0.650 2.333
H 3.961 -1.404 -1.087
H -0.906 1.034 2.825
H -1.067 -2.883 0.270
H -2.372 0.104 3.092
H -3.566 1.438 1.384
H 1.531 1.720 -2.655
C 2.926 -1.191 -1.358
C 2.032 -1.384 -0.131
H -0.877 2.144 -1.169
H 0.281 0.827 0.576
C -2.625 1.817 1.796
H 3.156 0.086 -3.064
H 2.433 -2.214 0.456
C 1.540 0.915 -1.920

Structure: C1CC[C@H]2CC[C@H]3CCCC[C@@H]3[C@H]2NC1